## Bond strengths (computed, isolated molecules, 298.15 K, from a machine-learned potential, ±2 kJ/mol)

### C#CCCOCOCCC(C)=O

bond: radicals formed | bond dissociation enthalpy (kJ/mol)
C-C: C#C[CH2] + [CH2]OCOCCC(C)=O | 322.1
C-C: C#CCCOCO[CH2] + [CH2]C(C)=O | 347.4
C-C: C#CCCOCOC[CH2] + C[C]=O (acetyl radical) | 356.1
C-C: C#CCCOCOCC[C]=O + [CH3] (methyl radical) | 357.3
C-O: C#CCCOC[O] + [CH2]CC(C)=O | 361.0
C-O: C#CC[CH2] + CC(=O)CCOC[O] | 361.7
C-O: C#CCC[O] + [CH2]OCCC(C)=O | 375.6
C-H: C#C[CH]COCOCCC(C)=O + [H] (hydrogen atom) | 377.6
C-O: C#CCCO[CH2] + CC(=O)CC[O] | 377.8
C-H: C#CCCOCOC[CH]C(C)=O + [H] (hydrogen atom) | 392.6
C-H: C#CCCOCO[CH]CC(C)=O + [H] (hydrogen atom) | 402.0
C-H: C#CCCOCOCCC([CH2])=O + [H] (hydrogen atom) | 406.3
C-H: C#CC[CH]OCOCCC(C)=O + [H] (hydrogen atom) | 407.2
C-H: C#CCCO[CH]OCCC(C)=O + [H] (hydrogen atom) | 411.4
C-C: [C]#C + [CH2]COCOCCC(C)=O | 526.0
C-H: [C]#CCCOCOCCC(C)=O + [H] (hydrogen atom) | 557.1

### CCC(=O)C=CCBr

C-Br: [CH2]C=CC(=O)CC + [Br] (bromine atom) | 220.4
C-H: CCC(=O)C=C[CH]Br + [H] (hydrogen atom) | 344.0
C-C: [CH2]C (ethyl radical) + O=[C]C=CCBr | 351.2
C-C: [CH3] (methyl radical) + [CH2]C(=O)C=CCBr | 352.7
C-H: C[CH]C(=O)C=CCBr + [H] (hydrogen atom) | 379.3
C-C: CC[C]=O + [CH]=CCBr | 403.1
C-C: [CH]=CC(=O)CC + [CH2]Br | 419.4
C-H: [CH2]CC(=O)C=CCBr + [H] (hydrogen atom) | 426.0
C-H: CCC(=O)C=[C]CBr + [H] (hydrogen atom) | 454.1
C-H: CCC(=O)[C]=CCBr + [H] (hydrogen atom) | 459.8

### O=C(O)CC=Cc1ccc(F)cc1

C-C: O=[C]O + [CH2]C=Cc1ccc(F)cc1 | 306.9
C-H: O=C(O)[CH]C=Cc1ccc(F)cc1 + [H] (hydrogen atom) | 322.1
C-C: [CH2]C(=O)O + [CH]=Cc1ccc(F)cc1 | 405.0
C-H: O=C(O)CC=[C]c1ccc(F)cc1 + [H] (hydrogen atom) | 438.7
C-O: O=[C]CC=Cc1ccc(F)cc1 + [OH] (hydroxyl radical) | 456.8
O-H: [O]C(=O)CC=Cc1ccc(F)cc1 + [H] (hydrogen atom) | 459.2
C-H: O=C(O)C[C]=Cc1ccc(F)cc1 + [H] (hydrogen atom) | 459.8
C-H: O=C(O)CC=Cc1[c]cc(F)cc1 + [H] (hydrogen atom) | 471.2
C-H: O=C(O)CC=Cc1c[c]c(F)cc1 + [H] (hydrogen atom) | 481.7
C-C: [CH]=CCC(=O)O + Fc1cc[c]cc1 | 491.6
C-F: O=C(O)CC=Cc1cc[c]cc1 + [F] (fluorine atom) | 530.1

### O=[N+]([O-])C(c1ccccc1)C(F)(F)F

C-N: O=[N+][O-] + FC(F)(F)[CH]c1ccccc1 | 181.3
C-C: O=[N+]([O-])[CH]c1ccccc1 + F[C](F)F | 334.7
C-H: O=[N+]([O-])[C](c1ccccc1)C(F)(F)F + [H] (hydrogen atom) | 389.7
C-C: O=[N+]([O-])[CH]C(F)(F)F + [c]1ccccc1 (phenyl radical) | 439.6
C-H: O=[N+]([O-])C(c1cc[c]cc1)C(F)(F)F + [H] (hydrogen atom) | 473.7
C-H: O=[N+]([O-])C(c1c[c]ccc1)C(F)(F)F + [H] (hydrogen atom) | 474.2
C-H: O=[N+]([O-])C(c1[c]cccc1)C(F)(F)F + [H] (hydrogen atom) | 474.7
C-F: O=[N+]([O-])C([C](F)F)c1ccccc1 + [F] (fluorine atom) | 523.5

### C=Cc1cc2ccc(CO)cc2o1

C-O: [CH2]c1ccc2cc(C=C)oc2c1 + [OH] (hydroxyl radical) | 334.8
C-H: C=Cc1cc2ccc([CH]O)cc2o1 + [H] (hydrogen atom) | 342.8
C-C: C=Cc1cc2cc[c]cc2o1 + [CH2]O | 416.3
C-H: C=[C]c1cc2ccc(CO)cc2o1 + [H] (hydrogen atom) | 434.9
O-H: C=Cc1cc2ccc(C[O])cc2o1 + [H] (hydrogen atom) | 438.5
C-H: [CH]=Cc1cc2ccc(CO)cc2o1 + [H] (hydrogen atom) | 472.6
C-H: C=Cc1cc2[c]cc(CO)cc2o1 + [H] (hydrogen atom) | 474.2
C-H: C=Cc1cc2c[c]c(CO)cc2o1 + [H] (hydrogen atom) | 475.9
C-H: C=Cc1cc2ccc(CO)[c]c2o1 + [H] (hydrogen atom) | 481.5
C-H: C=Cc1[c]c2ccc(CO)cc2o1 + [H] (hydrogen atom) | 503.1
C-C: [CH]=C (vinyl radical) + OCc1ccc2c[c]oc2c1 | 529.6

### CC(=O)c1cccc(S(=O)(=O)NCF)c1

N-S: CC(=O)c1cccc([S](=O)=O)c1 + [NH]CF | 311.0
C-S: CC(=O)c1c[c]ccc1 + O=[S](=O)NCF | 359.1
C-C: [CH3] (methyl radical) + O=[C]c1cccc(S(=O)(=O)NCF)c1 | 361.2
C-N: CC(=O)c1cccc(S([NH])(=O)=O)c1 + [CH2]F | 399.7
C-H: [CH2]C(=O)c1cccc(S(=O)(=O)NCF)c1 + [H] (hydrogen atom) | 405.1
C-C: C[C]=O (acetyl radical) + O=S(=O)(NCF)c1c[c]ccc1 | 411.1
C-H: CC(=O)c1cccc(S(=O)(=O)N[CH]F)c1 + [H] (hydrogen atom) | 419.7
N-H: CC(=O)c1cccc(S(=O)(=O)[N]CF)c1 + [H] (hydrogen atom) | 441.6
C-F: [CH2]NS(=O)(=O)c1cccc(C(C)=O)c1 + [F] (fluorine atom) | 468.3
C-H: CC(=O)c1[c]ccc(S(=O)(=O)NCF)c1 + [H] (hydrogen atom) | 472.9
C-H: CC(=O)c1c[c]cc(S(=O)(=O)NCF)c1 + [H] (hydrogen atom) | 474.0
C-H: CC(=O)c1[c]c(S(=O)(=O)NCF)ccc1 + [H] (hydrogen atom) | 475.2
C-H: CC(=O)c1cc[c]c(S(=O)(=O)NCF)c1 + [H] (hydrogen atom) | 479.9

### CS(=O)(=O)C1CCc2nocc2C1

C-S: C[S](=O)=O + [CH]1CCc2nocc2C1 | 295.8
C-S: [CH3] (methyl radical) + O=[S](=O)C1CCc2nocc2C1 | 297.3
C-H: CS(=O)(=O)C1[CH]c2conc2CC1 + [H] (hydrogen atom) | 366.6
C-H: CS(=O)(=O)C1C[CH]c2nocc2C1 + [H] (hydrogen atom) | 376.0
C-H: CS(=O)(=O)[C]1CCc2nocc2C1 + [H] (hydrogen atom) | 407.0
C-H: CS(=O)(=O)C1[CH]Cc2nocc2C1 + [H] (hydrogen atom) | 418.5
C-H: [CH2]S(=O)(=O)C1CCc2nocc2C1 + [H] (hydrogen atom) | 436.1
C-H: CS(=O)(=O)C1CCc2no[c]c2C1 + [H] (hydrogen atom) | 495.1

### CCSC(=Cc1cnnn1C)CCc1ccccc1C(F)(F)F

C-C: [CH2]C(=Cc1cnnn1C)SCC + [CH2]c1ccccc1C(F)(F)F | 269.3
C-S: [CH2]C (ethyl radical) + Cn1nncc1C=C([S])CCc1ccccc1C(F)(F)F | 271.4
C-N: CCSC(=CC1=CN=N[N]1)CCc1ccccc1C(F)(F)F + [CH3] (methyl radical) | 345.0
C-C: [CH3] (methyl radical) + [CH2]SC(=Cc1cnnn1C)CCc1ccccc1C(F)(F)F | 350.1
C-H: CCSC([CH]Cc1ccccc1C(F)(F)F)=Cc1cnnn1C + [H] (hydrogen atom) | 354.5
C-S: CC[S] + Cn1nncc1C=[C]CCc1ccccc1C(F)(F)F | 358.4
C-H: CCSC(=Cc1cnnn1C)C[CH]c1ccccc1C(F)(F)F + [H] (hydrogen atom) | 370.3
C-H: C[CH]SC(=Cc1cnnn1C)CCc1ccccc1C(F)(F)F + [H] (hydrogen atom) | 391.0
C-C: CCS[C]=Cc1cnnn1C + [CH2]Cc1ccccc1C(F)(F)F | 404.3
C-H: [CH2]n1nncc1C=C(CCc1ccccc1C(F)(F)F)SCC + [H] (hydrogen atom) | 406.9
C-H: [CH2]CSC(=Cc1cnnn1C)CCc1ccccc1C(F)(F)F + [H] (hydrogen atom) | 422.0
C-H: CCSC(=[C]c1cnnn1C)CCc1ccccc1C(F)(F)F + [H] (hydrogen atom) | 426.8
C-C: [CH2]CC(=Cc1cnnn1C)SCC + FC(F)(F)c1[c]cccc1 | 446.2
C-C: CCSC(=Cc1cnnn1C)CCc1[c]cccc1 + F[C](F)F | 455.2
C-H: CCSC(=Cc1cnnn1C)CCc1c[c]ccc1C(F)(F)F + [H] (hydrogen atom) | 470.8
C-H: CCSC(=Cc1cnnn1C)CCc1[c]cccc1C(F)(F)F + [H] (hydrogen atom) | 474.1
C-H: CCSC(=Cc1cnnn1C)CCc1cc[c]cc1C(F)(F)F + [H] (hydrogen atom) | 475.3
C-H: CCSC(=Cc1cnnn1C)CCc1ccc[c]c1C(F)(F)F + [H] (hydrogen atom) | 477.5
C-H: CCSC(=Cc1[c]nnn1C)CCc1ccccc1C(F)(F)F + [H] (hydrogen atom) | 493.5
C-F: CCSC(=Cc1cnnn1C)CCc1ccccc1[C](F)F + [F] (fluorine atom) | 497.5
C-C: [CH]=C(CCc1ccccc1C(F)(F)F)SCC + Cn1[c]cnn1 | 529.5